Calculated enthalpies of isomers of C4H6BClO3 (gas phase, 298.15 K, from a machine-learned potential, ±1.7 kJ/mol)

isomer: enthalpy above the lowest of these (kJ/mol)
- O=C(/C=C\B(O)O)CCl: 0.0
- O=C=C(CCl)CB(O)O: 25.9